**Computed conformers of O=CCC(=O)OC(F)(F)F (gas phase, atoms numbered as in the SMILES, hydrogens last, ±0.4 kJ/mol)**

| conformer | shape | ΔE (kJ/mol) |
| --- | --- | --- |
| 1 | O1-C2-C3-C4 138°; C2-C3-C4-O5 7°; C3-C4-O6-C7 -180°; C4-O6-C7-F8 -61° | 0.0 |
| 2 | O1-C2-C3-C4 -1°; C2-C3-C4-O5 100°; C3-C4-O6-C7 176°; C4-O6-C7-F8 63° | 0.5 |
| 3 | O1-C2-C3-C4 139°; C2-C3-C4-O5 6°; C3-C4-O6-C7 5°; C4-O6-C7-F8 62° | 17.4 |
| 4 | O1-C2-C3-C4 -1°; C2-C3-C4-O5 93°; C3-C4-O6-C7 -15°; C4-O6-C7-F8 -59° | 18.6 |